# Reaction energies (calculated, gas phase, 298.15 K, ±0.8 kcal/mol)

reaction: heat of reaction (kcal/mol)
CSC(O)C(=O)OCC(=O)O + water (O) -> CSC(O)C(=O)O + O=C(O)CO: 2.1
CSC(O)C(=O)OCC(=O)O + methylamine (CN) -> CNC(=O)COC(=O)C(O)SC + water (O): -6.4
NCCSc1nnc2c(Cl)c(Cl)sc2c1C(=O)O + methane (C) -> Cc1c(SCCN)nnc2c(Cl)c(Cl)sc12 + formic acid (O=CO): 4.9
NCCSc1nnc2c(Cl)c(Cl)sc2c1C(=O)O + methylamine (CN) -> CNC(=O)c1c(SCCN)nnc2c(Cl)c(Cl)sc12 + water (O): -9.6
NCC1COC(=O)C1c1ccccc1 + chlorine (ClCl) -> NCC1COC(=O)C1c1cccc(Cl)c1 + hydrogen chloride (Cl): -29.4
NCC1COC(=O)C1c1ccccc1 + nitric acid (O[N+](=O)[O-]) -> NCC1COC(=O)C1c1cccc([N+](=O)[O-])c1 + water (O): -30.6
C=CC12CNCC1SC2 + hydrogen ([H][H]) -> CCC12CNCC1SC2: -29.8
C=CC12CNCC1SC2 + hydrogen bromide (Br) -> CC(Br)C12CNCC1SC2: -20.4